## Deprotonation enthalpies of CC(C)(C)CP(=O)(O)O (computed, gas phase, 298.15 K, from a machine-learned potential, ±2 kJ/mol)

ion formed: atom | deprotonation enthalpy (kJ/mol)
CC(C)(C)CP(=O)([O-])O: O | 1386.3